Geometry and vibrations, calculated (isolated molecules, Å, at the energy minimum)

**COC(=O)N1C[C@H](CCO)c2cnnc(NN)c21, C10H15N5O3**

33
COC(=O)N1C[C@H](CCO)c2cnnc(NN)c21
H -4.44 0.26 -0.53
C -2.20 -0.48 0.16
N -2.90 -1.44 -0.46
C -0.22 -1.78 -0.10
C -0.81 -0.62 0.33
C 1.36 -0.60 1.20
O 1.21 2.06 1.55
H -4.78 0.16 1.04
N -4.28 0.72 0.36
H 2.07 -2.51 -1.66
H 1.57 -2.68 0.66
H -0.62 -3.67 -1.11
H 2.25 -0.51 -2.94
O 1.80 0.78 -1.38
H -2.40 1.46 0.60
H 1.43 3.77 0.39
O -0.67 2.22 0.30
N -2.32 -2.56 -0.90
H 1.37 -0.99 2.22
C 1.33 3.48 1.43
H 3.13 -1.40 -0.81
C 1.26 -1.76 0.18
H 2.22 0.03 1.04
H 1.29 1.44 -1.86
C 0.15 1.55 0.89
C 1.64 -0.47 -2.03
N -2.90 0.59 0.67
C -1.02 -2.73 -0.73
H 0.47 3.97 1.86
N 0.12 0.19 1.00
H 0.60 -0.63 -2.31
C 2.09 -1.58 -1.09
H 2.23 3.73 1.98

Vibrational wavenumbers, cm⁻¹: 46, 50, 55, 82, 112, 128, 136, 166, 170, 178, 187, 208, 239, 257, 271, 293, 324, 333, 368, 379, 385, 491, 508, 552, 585, 592, 636, 657, 686, 750, 781, 792, 804, 823, 858, 876, 905, 951, 957, 972, 1030, 1037, 1075, 1092, 1100, 1135, 1144, 1164, 1186, 1188, 1208, 1228, 1238, 1244, 1264, 1277, 1286, 1316, 1347, 1349, 1360, 1375, 1399, 1408, 1436, 1462, 1470, 1474, 1496, 1498, 1510, 1514, 1527, 1544, 1600, 1642, 1708, 1755, 3019, 3036, 3062, 3064, 3068, 3080, 3086, 3152, 3172, 3182, 3188, 3462, 3538, 3546, 3845
Zero-point energy: 168.9 kcal/mol
Entropy at 298.15 K (vibrations below 60 cm^-1 counted as 60): 553.8 J/(mol K)
Rotational constants (GHz): 0.542, 0.429, 0.282

**COC(=O)N1C[C@H](N)CN[C@H]1O[C@H](C)c1cc(P(C)C)c[nH]1, C14H25N4O3P**

47
COC(=O)N1C[C@H](N)CN[C@H]1O[C@H](C)c1cc(P(C)C)c[nH]1
H -0.56 1.52 -3.37
H -2.09 -3.19 4.68
N 0.56 0.15 -2.28
C 1.58 2.78 -2.25
N -0.83 -1.21 0.90
P -1.92 -0.77 4.73
H -0.39 -2.70 4.83
H 2.60 1.44 -1.13
N 1.70 1.92 -1.08
H 2.43 3.46 -2.25
H -3.76 1.00 -0.39
C -1.54 -0.73 2.96
C -0.46 0.13 5.39
C -0.84 -1.65 2.20
C -2.86 1.59 -0.54
H 0.48 -0.32 5.05
H 1.88 -3.46 -0.42
H 2.77 -3.00 -1.90
C 0.39 0.99 -3.46
C 0.69 0.91 -1.02
H -0.49 1.16 5.06
C -1.64 0.70 -0.50
H -0.49 0.12 6.48
H 3.52 1.91 -4.03
H -1.69 -0.04 -1.31
H 2.71 0.54 -4.41
O 1.28 -1.63 -3.53
H -1.47 -2.61 6.23
H -0.36 -2.57 2.47
C 1.05 -1.10 -2.46
C -1.50 -0.02 0.80
C 1.79 -3.07 -1.43
N 2.79 1.28 -3.72
H -2.91 2.10 -1.50
C -1.41 -2.48 5.14
O -0.52 1.57 -0.77
O 1.22 -1.76 -1.28
C -1.96 0.29 2.06
H 1.30 2.67 -4.38
H -2.80 2.35 0.24
H 0.68 3.38 -2.14
H 1.15 -3.70 -2.03
H 0.35 0.34 -4.33
C 1.53 1.99 -3.56
H 0.94 0.21 -0.23
H -2.56 1.15 2.32
H -0.33 -1.65 0.14

Vibrational wavenumbers, cm⁻¹: 14, 20, 29, 56, 66, 82, 91, 101, 113, 126, 131, 154, 174, 185, 192, 203, 211, 230, 237, 252, 264, 277, 309, 318, 339, 358, 368, 402, 408, 429, 452, 479, 489, 547, 568, 592, 616, 651, 680, 689, 705, 725, 737, 763, 771, 775, 794, 825, 828, 835, 846, 885, 907, 910, 917, 940, 959, 964, 969, 977, 1011, 1022, 1046, 1055, 1082, 1110, 1119, 1132, 1156, 1160, 1167, 1189, 1192, 1202, 1216, 1223, 1246, 1278, 1287, 1297, 1311, 1326, 1348, 1355, 1362, 1379, 1384, 1404, 1407, 1411, 1428, 1439, 1455, 1464, 1468, 1478, 1480, 1481, 1483, 1490, 1492, 1494, 1497, 1506, 1512, 1514, 1520, 1611, 1656, 1769, 2991, 3013, 3024, 3026, 3053, 3058, 3066, 3067, 3109, 3110, 3113, 3126, 3129, 3134, 3135, 3139, 3141, 3156, 3170, 3243, 3259, 3504, 3528, 3595, 3598
Zero-point energy: 250.9 kcal/mol
Entropy at 298.15 K (vibrations below 60 cm^-1 counted as 60): 676.8 J/(mol K)
Rotational constants (GHz): 0.479, 0.134, 0.121

**COC(=O)N1C[C@H](N)CN[C@@H]1O[C@H](C)c1cc(P(C)C)c[nH]1, C14H25N4O3P**

47
COC(=O)N1C[C@H](N)CN[C@@H]1O[C@H](C)c1cc(P(C)C)c[nH]1
C -1.88 -0.11 -1.76
H 0.14 -1.60 1.78
H -0.28 2.37 -0.13
C -0.72 -2.09 -1.04
H 2.69 3.03 -2.30
H -1.69 -0.46 -2.78
O -1.83 -1.20 -0.86
H 3.23 -1.64 4.58
H -3.44 0.37 0.43
H -2.06 -3.78 -1.00
H 1.76 -2.09 3.69
H 1.84 1.67 2.66
H 2.29 1.05 4.26
C 2.82 -1.85 3.59
H -2.57 2.10 1.94
H -4.46 1.54 -0.42
C 0.52 -1.60 -0.37
C 2.15 -0.90 1.05
H -0.37 -4.16 -0.58
C 1.92 0.77 3.28
N -2.73 2.78 1.20
H -2.11 3.56 1.38
C -1.04 1.60 -0.20
H -3.87 -0.19 -1.92
C -3.46 1.10 -0.39
H -1.41 -3.32 0.58
P 3.10 -0.40 2.49
H 1.89 2.36 -3.75
H 1.65 -1.18 -2.09
C 0.19 1.02 -2.28
H -2.55 2.96 -0.86
C -2.44 2.19 -0.10
C 0.81 -1.40 0.96
H -0.88 0.89 0.63
O 0.42 0.32 -3.26
H 2.79 1.29 -2.66
C 2.62 -0.82 -0.25
N 1.64 -1.26 -1.09
H 0.92 0.33 3.38
O 1.01 2.02 -1.89
N -0.87 0.89 -1.46
N -3.17 0.50 -1.69
H 3.34 -2.72 3.19
H 3.58 -0.50 -0.61
C -1.17 -3.43 -0.48
H -0.52 -2.19 -2.11
C 2.17 2.18 -2.71

Vibrational wavenumbers, cm⁻¹: 17, 22, 35, 43, 66, 88, 94, 100, 115, 132, 146, 161, 170, 186, 201, 207, 214, 225, 245, 246, 256, 273, 292, 300, 321, 344, 360, 364, 391, 429, 435, 446, 478, 516, 558, 584, 616, 638, 651, 687, 699, 721, 723, 738, 786, 788, 789, 821, 830, 855, 872, 888, 910, 914, 921, 961, 962, 968, 973, 981, 1020, 1028, 1052, 1061, 1107, 1120, 1128, 1148, 1154, 1159, 1179, 1186, 1211, 1213, 1217, 1229, 1235, 1274, 1285, 1306, 1311, 1326, 1339, 1348, 1354, 1372, 1390, 1402, 1408, 1417, 1433, 1439, 1462, 1465, 1467, 1474, 1479, 1481, 1491, 1493, 1497, 1499, 1502, 1506, 1512, 1515, 1517, 1605, 1659, 1741, 2982, 3004, 3016, 3022, 3027, 3048, 3063, 3064, 3103, 3109, 3111, 3112, 3123, 3128, 3131, 3136, 3146, 3158, 3176, 3230, 3256, 3492, 3554, 3582, 3614
Zero-point energy: 250.7 kcal/mol
Entropy at 298.15 K (vibrations below 60 cm^-1 counted as 60): 676.2 J/(mol K)
Rotational constants (GHz): 0.329, 0.189, 0.185

**COC(=O)N1C[C@H](N)CN[C@@H]1O[C@@H](C)c1cc(P(C)C)c[nH]1, C14H25N4O3P**

47
COC(=O)N1C[C@H](N)CN[C@@H]1O[C@@H](C)c1cc(P(C)C)c[nH]1
H -5.79 1.67 -0.95
H 2.96 0.62 -1.43
C 0.08 1.03 -0.59
P -5.14 -0.63 -0.49
C 1.91 0.42 2.28
O 0.96 -0.09 -0.82
H -2.42 0.28 -2.07
C -4.83 -1.86 -1.82
H 1.12 -2.67 -0.50
C 2.58 1.47 4.25
H 4.51 1.00 -1.06
H 3.47 -2.94 -1.08
H -4.19 -1.47 -2.60
C 1.30 -0.86 0.32
C -2.96 0.01 1.16
C -1.30 0.59 -0.22
C -2.38 0.26 -0.99
C -3.45 -0.11 -0.12
C 0.10 1.83 -1.88
H 1.93 0.86 4.86
H 0.42 -1.03 0.93
N 3.91 0.26 -1.41
H -1.03 0.58 1.87
H 4.35 0.20 1.28
H -0.52 2.71 -1.78
H 2.65 -1.69 -2.03
H -4.36 -2.75 -1.38
C -5.68 0.77 -1.56
O 2.95 0.78 3.05
C 3.96 -0.90 -0.53
N -1.67 0.44 1.10
H -5.78 -2.16 -2.25
H 0.50 1.63 0.22
C 2.98 -1.97 -1.03
N 2.31 -0.19 1.14
O 0.75 0.66 2.59
H 2.07 2.40 4.00
H -3.44 -0.17 2.11
H -0.27 1.22 -2.70
N 1.85 -2.11 -0.09
H -4.98 0.98 -2.36
H 3.52 1.67 4.76
C 3.70 -0.60 0.95
H 4.97 -1.30 -0.58
H 1.12 2.13 -2.11
H -6.66 0.54 -1.99
H 3.90 -1.49 1.54

Vibrational wavenumbers, cm⁻¹: 18, 30, 47, 55, 73, 87, 98, 102, 111, 119, 138, 148, 169, 175, 189, 205, 212, 218, 232, 251, 261, 301, 306, 325, 330, 345, 357, 386, 402, 421, 454, 465, 488, 546, 572, 624, 637, 657, 674, 690, 719, 720, 727, 760, 790, 798, 806, 825, 831, 850, 888, 894, 901, 914, 918, 962, 964, 969, 973, 994, 1007, 1015, 1044, 1046, 1100, 1106, 1122, 1134, 1155, 1161, 1169, 1189, 1207, 1213, 1228, 1240, 1240, 1270, 1289, 1312, 1318, 1326, 1339, 1353, 1357, 1366, 1393, 1408, 1410, 1417, 1431, 1438, 1447, 1465, 1467, 1474, 1479, 1481, 1491, 1493, 1497, 1501, 1503, 1504, 1513, 1517, 1523, 1604, 1658, 1741, 3025, 3027, 3036, 3036, 3046, 3050, 3060, 3068, 3101, 3111, 3112, 3112, 3127, 3127, 3129, 3130, 3139, 3152, 3179, 3236, 3258, 3488, 3552, 3562, 3580
Zero-point energy: 251.2 kcal/mol
Entropy at 298.15 K (vibrations below 60 cm^-1 counted as 60): 676.6 J/(mol K)
Rotational constants (GHz): 0.455, 0.135, 0.119

**COC(=O)N1C[C@H](O)[C@]2(OC)CC[C@H](C(F)(F)F)C[C@@H]12, C12H18F3NO4**

38
COC(=O)N1C[C@H](O)[C@]2(OC)CC[C@H](C(F)(F)F)C[C@@H]12
H 0.09 -2.90 -1.19
N -0.52 1.50 -0.58
H -0.89 -2.31 0.13
H 1.25 -3.21 1.02
H 2.41 -1.13 1.93
F 0.68 -0.44 3.70
O -0.74 2.58 1.36
C 0.03 -2.14 -0.41
C -1.03 1.18 -1.92
H 0.80 -1.50 -3.43
O -1.58 3.51 -0.52
H -0.92 3.59 3.09
H 2.42 -0.84 -3.23
C -1.00 2.61 0.04
H -1.09 -0.76 -2.92
F -0.76 -1.54 2.54
H -0.33 1.50 -2.69
C 1.59 -1.31 -2.71
H 2.16 -2.21 -0.10
H -0.71 4.64 1.66
H 1.93 -2.27 -2.31
C 1.38 -1.11 1.55
O 1.20 -0.42 -1.69
H 1.96 0.58 0.35
O -2.37 -0.77 -1.28
C -0.01 -0.74 -1.01
C -0.15 0.27 0.13
H 1.03 1.01 1.78
H -2.27 3.86 1.96
C 0.56 -1.40 2.79
H -0.99 -0.05 0.75
C 1.11 0.29 0.98
H -3.11 -0.38 -1.74
C 1.25 -2.24 0.51
F 0.95 -2.54 3.37
C -1.17 -0.34 -1.91
C -1.19 3.75 2.06
H -1.98 1.69 -2.08

Vibrational wavenumbers, cm⁻¹: 32, 50, 66, 83, 91, 113, 129, 150, 152, 160, 169, 196, 224, 246, 258, 270, 274, 300, 343, 350, 361, 375, 388, 428, 445, 497, 504, 534, 561, 571, 580, 623, 671, 734, 752, 789, 792, 807, 846, 880, 893, 937, 941, 980, 986, 996, 1044, 1072, 1093, 1109, 1123, 1136, 1146, 1153, 1167, 1175, 1185, 1189, 1195, 1200, 1214, 1222, 1230, 1245, 1252, 1260, 1305, 1315, 1332, 1341, 1363, 1368, 1376, 1383, 1390, 1417, 1425, 1432, 1443, 1480, 1492, 1492, 1496, 1501, 1506, 1510, 1513, 1513, 1523, 1768, 3016, 3054, 3058, 3064, 3065, 3067, 3070, 3074, 3079, 3094, 3105, 3112, 3128, 3137, 3148, 3151, 3174, 3844
Zero-point energy: 194.5 kcal/mol
Entropy at 298.15 K (vibrations below 60 cm^-1 counted as 60): 589.2 J/(mol K)
Rotational constants (GHz): 0.412, 0.318, 0.217

**COC(=O)N1C[C@H](O)[C@]2(OC)CC[C@@H](C(F)(F)F)C[C@@H]12, C12H18F3NO4**

38
COC(=O)N1C[C@H](O)[C@]2(OC)CC[C@@H](C(F)(F)F)C[C@@H]12
H 3.08 1.64 1.93
H 1.62 1.74 2.93
C -0.95 -4.04 -1.75
F -0.30 3.04 -3.42
H -0.65 3.37 -0.92
H 0.14 -0.69 -2.11
H -1.75 -4.52 -1.20
C -0.21 -2.84 0.10
H -1.26 -3.82 -2.77
H -1.34 1.24 -1.91
O -0.63 -2.77 -1.18
C -0.12 2.47 -0.63
H -0.08 -4.68 -1.75
H 1.81 2.79 1.51
O -0.14 -3.88 0.73
H 0.94 2.73 -0.56
C -0.28 1.40 -1.72
C 0.06 0.67 1.06
C 2.01 1.80 1.91
O 1.48 0.78 1.07
H -0.31 -2.27 2.55
F 0.10 1.01 -4.02
C 0.35 0.05 -1.34
H 1.43 0.14 -1.23
H 1.28 -1.52 2.36
C -0.28 -0.36 -0.02
H -1.70 1.81 0.71
H -0.44 2.73 1.49
F 1.60 2.13 -2.96
H 0.06 0.34 3.24
H -1.37 -0.35 -0.14
N 0.12 -1.62 0.59
O -1.77 -0.10 2.37
H -2.05 -0.72 3.05
C -0.35 -0.10 2.33
C -0.62 1.98 0.73
C 0.24 -1.48 2.05
C 0.29 1.90 -3.03

Vibrational wavenumbers, cm⁻¹: 33, 55, 62, 83, 89, 121, 129, 145, 156, 164, 175, 190, 214, 235, 240, 268, 273, 305, 340, 349, 358, 375, 386, 420, 444, 474, 499, 515, 564, 572, 593, 613, 674, 715, 756, 791, 793, 818, 856, 890, 898, 934, 960, 968, 992, 1007, 1043, 1081, 1095, 1108, 1123, 1138, 1149, 1156, 1169, 1181, 1185, 1190, 1192, 1206, 1221, 1225, 1232, 1246, 1258, 1284, 1307, 1314, 1316, 1340, 1351, 1370, 1378, 1381, 1385, 1406, 1427, 1431, 1436, 1480, 1492, 1494, 1496, 1500, 1509, 1510, 1512, 1514, 1523, 1769, 3017, 3022, 3040, 3056, 3060, 3063, 3066, 3068, 3080, 3092, 3105, 3113, 3115, 3140, 3149, 3153, 3174, 3844
Zero-point energy: 194.4 kcal/mol
Entropy at 298.15 K (vibrations below 60 cm^-1 counted as 60): 591.9 J/(mol K)
Rotational constants (GHz): 0.439, 0.266, 0.192